Enthalpies of homolysis (calculated, gas phase, 298.15 K, some bonds left out, ±0.02 eV)

CSc1ccc2nc(C(N)=O)[nH]c2c1:

bond  radicals formed                       enthalpy of homolysis (eV)
C-S   [CH3] + NC(=O)c1nc2ccc([S])cc2[nH]1   2.844
C-S   C[S] + NC(=O)c1nc2cc[c]cc2[nH]1       3.726
C-H   [CH2]Sc1ccc2nc(C(N)=O)[nH]c2c1 + [H]  4.037
C-N   CSc1ccc2nc([C]=O)[nH]c2c1 + [NH2]     4.623
N-H   CSc1ccc2c(c1)[N]C(C(N)=O)=N2 + [H]    4.646
C-C   CSc1ccc2n[c][nH]c2c1 + N[C]=O         4.778
C-H   CSc1[c]cc2nc(C(N)=O)[nH]c2c1 + [H]    4.867
C-H   CSc1[c]c2[nH]c(C(N)=O)nc2cc1 + [H]    4.890
C-H   CSc1c[c]c2nc(C(N)=O)[nH]c2c1 + [H]    4.962
N-H   CSc1ccc2nc(C([NH])=O)[nH]c2c1 + [H]   5.048

C=Cc1cc(CO)oc1N(C)C:

bond  radicals formed                  enthalpy of homolysis (eV)
C-N   C=Cc1cc(CO)oc1[N]C + [CH3]       2.427
C-O   [CH2]c1cc(C=C)c(N(C)C)o1 + [OH]  3.353
C-H   C=Cc1cc([CH]O)oc1N(C)C + [H]     3.510
C-N   C=Cc1[c]oc(CO)c1 + C[N]C         4.488
C-H   C=[C]c1cc(CO)oc1N(C)C + [H]      4.490
O-H   C=Cc1cc(C[O])oc1N(C)C + [H]      4.614
C-C   C=Cc1c[c]oc1N(C)C + [CH2]O       4.622
C-H   [CH]=Cc1cc(CO)oc1N(C)C + [H]     4.833
C-H   C=Cc1[c]c(CO)oc1N(C)C + [H]      5.187
C-C   [CH]=C + CN(C)c1[c]cc(CO)o1      5.335